## Computed conformers of O=S(=O)(c1nc(Cl)c(CCO)c(B(O)O)c1Br)[C@@H]1CC[C@@H]1Br (gas phase, atoms numbered as in the SMILES, hydrogens last, machine-learned potential, ±0.1 kcal/mol)

| conformer | shape | ΔE (kcal/mol) |
| --- | --- | --- |
| 1 | O1-S2-C4-N5 133°; C6-C8-C9-C10 78°; C8-C9-C10-O11 58°; C9-C10-O11-H27 -177°; C8-C12-B13-O14 60°; hydrogen bond O14-H···O11 1.82 Å | 0.00 |
| 2 | O1-S2-C4-N5 136°; C6-C8-C9-C10 96°; C8-C9-C10-O11 -66°; C9-C10-O11-H27 72°; C8-C12-B13-O14 -86° | 7.51 |